**Isomers of C8H14O3Si, computed (isolated molecules, 298.15 K, ±0.2 kcal/mol)**

isomer                      enthalpy above the lowest of these (kcal/mol)
C[Si](C)(C)COC(=O)/C=C/C=O  0.0
C[Si](C)(C)COC(=O)/C=C\C=O  2.3